Computed positions (Å), a relaxed molecule. Atoms in the order of the SMILES, hydrogens last

C1=C([C@H]2CO2)C[C@@H]1c1ccccc1:

atom x y z
C1 0.244 0.984 -1.337
C2 1.234 0.092 -1.496
C3 1.862 -0.534 -2.661
C4 3.248 -1.009 -2.604
O5 2.167 -1.934 -2.528
C6 1.492 -0.059 -0.012
C7 0.347 1.005 0.177
C8 -0.857 0.570 0.960
C9 -1.596 -0.549 0.568
C10 -2.702 -0.959 1.299
C11 -3.090 -0.257 2.436
C12 -2.364 0.858 2.835
C13 -1.255 1.268 2.099
H14 -0.407 1.509 -2.023
H15 1.456 -0.262 -3.628
H16 3.828 -1.054 -3.516
H17 3.807 -0.886 -1.685
H18 1.251 -1.038 0.401
H19 2.473 0.258 0.342
H20 0.724 1.948 0.575
H21 -1.299 -1.097 -0.318
H22 -3.264 -1.827 0.981
H23 -3.952 -0.575 3.005
H24 -2.658 1.410 3.716
H25 -0.693 2.138 2.411

Bonds of each atom but hydrogen, with their lengths:
C1: C2 1.342, C7 1.518, H14 1.082
C2: C1 1.342, C3 1.464, C6 1.514
C3: C2 1.464, C4 1.466, O5 1.439, H15 1.083
C4: C3 1.466, O5 1.425, H16 1.082, H17 1.083
O5: C3 1.439, C4 1.425
C6: C2 1.514, C7 1.574, H18 1.090, H19 1.090
C7: C1 1.518, C6 1.574, C8 1.501, H20 1.091
C8: C7 1.501, C9 1.397, C13 1.394
C9: C8 1.397, C10 1.388, H21 1.083
C10: C9 1.388, C11 1.391, H22 1.082
C11: C10 1.391, C12 1.389, H23 1.081
C12: C11 1.389, C13 1.393, H24 1.080
C13: C8 1.394, C12 1.393, H25 1.082